**Enthalpies of isomers (computed, isolated molecules, 298.15 K)**

C5H11NO5S3 (±0.2 kcal/mol)

| isomer | ΔH relative to the lowest isomer listed (kcal/mol) |
| --- | --- |
| CS(=O)(=O)[C@H]1CS[C@H](O)[C@@H]1S(N)(=O)=O | 0.0 |
| CS(=O)(=O)[C@H]1CS[C@@H](O)[C@@H]1S(N)(=O)=O | 0.1 |
| CS(=O)(=O)[C@H]1CS[C@@H](O)[C@H]1S(N)(=O)=O | 1.2 |
| CS(=O)(=O)[C@H]1CS[C@H](O)[C@H]1S(N)(=O)=O | 1.8 |

C10H11NO (±0.2 kcal/mol)

| isomer | ΔH relative to the lowest isomer listed (kcal/mol) |
| --- | --- |
| N/C=C/C=C\Oc1ccccc1 | 0.0 |
| N/C=C\C=C/Oc1ccccc1 | 0.3 |
| N/C=C\C=C\Oc1ccccc1 | 0.9 |
| N/C=C/C=C/Oc1ccccc1 | 0.9 |

C12H13F (±0.2 kcal/mol)

| isomer | ΔH relative to the lowest isomer listed (kcal/mol) |
| --- | --- |
| C=C(/C=C/c1ccc(C)cc1)CF | 0.0 |
| C=C(/C=C\c1ccc(C)cc1)CF | 4.8 |

C7H13N3 (±0.2 kcal/mol)

| isomer | ΔH relative to the lowest isomer listed (kcal/mol) |
| --- | --- |
| N#C[C@H]1CCC[C@@H](CN)N1 | 0.0 |
| N#C[C@H]1CCC[C@H](CN)N1 | 0.4 |

C17H24N4 (±0.3 kcal/mol)

| isomer | ΔH relative to the lowest isomer listed (kcal/mol) |
| --- | --- |
| NC[C@H]1CCC[C@@H](Cc2cccc3ccnnc23)C[C@@H]1N | 0.0 |
| NC[C@H]1CCC[C@H](Cc2cccc3ccnnc23)C[C@H]1N | 0.2 |
| NC[C@H]1CCC[C@H](Cc2cccc3ccnnc23)C[C@@H]1N | 0.5 |
| NC[C@H]1CCC[C@@H](Cc2cccc3ccnnc23)C[C@H]1N | 1.8 |

C9H19OP (±0.2 kcal/mol)

| isomer | ΔH relative to the lowest isomer listed (kcal/mol) |
| --- | --- |
| C[C@H]1CCC[C@@H](P(C)(C)=O)C1 | 0.0 |
| C[C@H]1CCC[C@H](P(C)(C)=O)C1 | 1.8 |

C11H20O2 (±0.2 kcal/mol)

| isomer | ΔH relative to the lowest isomer listed (kcal/mol) |
| --- | --- |
| CC(C)[C@H]1C[C@@H](C(C)(C)C)C(=O)O1 | 0.0 |
| CC(C)[C@H]1C[C@H](C(C)(C)C)C(=O)O1 | 1.1 |

C8H12N2O (±0.5 kcal/mol)

| isomer | ΔH relative to the lowest isomer listed (kcal/mol) |
| --- | --- |
| COc1ccnc(N(C)C)c1 | 0.0 |
| C[C@H](C/C=N/O)c1cc[nH]c1 | 24.5 |